**Calculated acidities (isolated molecules, 298.15 K, ±0.6 kcal/mol)**

**CC(=O)c1cc2ccc(C(=O)O)cc2o1**

| ion formed | atom | deprotonation enthalpy (kcal/mol) |
| --- | --- | --- |
| CC(=O)c1cc2ccc(C(=O)[O-])cc2o1 | O | 334.1 |
| [CH2-]C(=O)c1cc2ccc(C(=O)O)cc2o1 | C | 351.6 |

**CC(=O)c1cc2ccc(C(F)(F)F)cc2o1**

| ion formed | atom | deprotonation enthalpy (kcal/mol) |
| --- | --- | --- |
| [CH2-]C(=O)c1cc2ccc(C(F)(F)F)cc2o1 | C | 351.1 |

**CC(=O)c1cc2ccc(C)cc2o1**

| ion formed | atom | deprotonation enthalpy (kcal/mol) |
| --- | --- | --- |
| [CH2-]C(=O)c1cc2ccc(C)cc2o1 | C | 358.1 |

**CC(=O)c1cc2ccc(C3CC3)cc2o1**

| ion formed | atom | deprotonation enthalpy (kcal/mol) |
| --- | --- | --- |
| [CH2-]C(=O)c1cc2ccc(C3CC3)cc2o1 | C | 358.2 |

**CC(=O)c1cc2ccc(C=O)cc2o1**

| ion formed | atom | deprotonation enthalpy (kcal/mol) |
| --- | --- | --- |
| [CH2-]C(=O)c1cc2ccc(C=O)cc2o1 | C | 350.3 |

**CC(=O)c1cc2ccc(Cl)cc2o1**

| ion formed | atom | deprotonation enthalpy (kcal/mol) |
| --- | --- | --- |
| [CH2-]C(=O)c1cc2ccc(Cl)cc2o1 | C | 353.8 |